# Conformers, calculated (isolated molecules, atoms numbered as in the SMILES, hydrogens last, ±0.4 kJ/mol)

## CCc1ccccc1S(=O)(=O)C/C=N\O

| conformer | shape | ΔE (kJ/mol) |
| --- | --- | --- |
| 1 | C1-C2-C3-C4 -84°; C7-C8-S9-O10 9°; C8-S9-C12-C13 63°; S9-C12-C13-N14 -106°; C13-N14-O15-H28 180° | 0.00 |
| 2 | C1-C2-C3-C4 4°; C7-C8-S9-O10 142°; C8-S9-C12-C13 61°; S9-C12-C13-N14 -103°; C13-N14-O15-H28 179° | 4.76 |
| 3 | C1-C2-C3-C4 83°; C7-C8-S9-O10 -142°; C8-S9-C12-C13 178°; S9-C12-C13-N14 -174°; C13-N14-O15-H28 -180° | 7.24 |
| 4 | C1-C2-C3-C4 -85°; C7-C8-S9-O10 143°; C8-S9-C12-C13 -177°; S9-C12-C13-N14 -170°; C13-N14-O15-H28 179° | 7.39 |

## CO[C@H](C)C[C@@H](C)n1nnc(C)n1

| conformer | shape | ΔE (kJ/mol) |
| --- | --- | --- |
| 1 | C1-O2-C3-C4 -81°; O2-C3-C5-C6 -59°; C3-C5-C6-C7 180°; C5-C6-N8-N9 -55° | 0.00 |
| 2 | C1-O2-C3-C4 -163°; O2-C3-C5-C6 69°; C3-C5-C6-C7 179°; C5-C6-N8-N9 116° | 5.75 |
| 3 | C1-O2-C3-C4 -162°; O2-C3-C5-C6 68°; C3-C5-C6-C7 179°; C5-C6-N8-N9 -61° | 6.60 |
| 4 | C1-O2-C3-C4 -69°; O2-C3-C5-C6 -57°; C3-C5-C6-C7 91°; C5-C6-N8-N9 113° | 8.91 |
| 5 | C1-O2-C3-C4 -154°; O2-C3-C5-C6 -161°; C3-C5-C6-C7 172°; C5-C6-N8-N9 115° | 9.19 |